# Conformers (computed, isolated molecules, atoms numbered as in the SMILES, hydrogens last, ±0.1 kcal/mol)

## C[Si](C)(CF)[C@H]1CC[C@H]2CCCCC[C@@H]21

conformer: shape | energy above the lowest (kcal/mol)
- 1: C1-Si2-C4-F5 58°; C1-Si2-C6-C7 -171° | 0.00
- 2: C1-Si2-C4-F5 -59°; C1-Si2-C6-C7 -171° | 0.37
- 3: C1-Si2-C4-F5 59°; C1-Si2-C6-C7 -176° | 0.41
- 4: C1-Si2-C4-F5 -171°; C1-Si2-C6-C7 68° | 0.54
- 5: C1-Si2-C4-F5 -169°; C1-Si2-C6-C7 64° | 2.04

## C[Si](C)(CF)[C@H]1CC[C@@H]2CCCCC[C@H]21

- 1: C1-Si2-C4-F5 -68°; C1-Si2-C6-C7 173° | 0.00
- 2: C1-Si2-C4-F5 -179°; C1-Si2-C6-C7 -62° | 0.18
- 3: C1-Si2-C4-F5 53°; C1-Si2-C6-C7 158° | 0.70
- 4: C1-Si2-C4-F5 52°; C1-Si2-C6-C7 -61° | 0.80
- 5: C1-Si2-C4-F5 -157°; C1-Si2-C6-C7 54° | 1.21

## C[Si](C)(CF)[C@H]1O[C@H](C=O)CC[C@H]2CC[C@@H](C(F)(F)F)[C@@H]21

- 1: C1-Si2-C4-F5 -169°; C1-Si2-C6-O7 -75°; O7-C8-C9-O10 -163°; C15-C16-C17-F18 -67° | 0.00
- 2: C1-Si2-C4-F5 -57°; C1-Si2-C6-O7 164°; O7-C8-C9-O10 -164°; C15-C16-C17-F18 -67° | 0.64
- 3: C1-Si2-C4-F5 -66°; C1-Si2-C6-O7 -74°; O7-C8-C9-O10 8°; C15-C16-C17-F18 174° | 1.42
- 4: C1-Si2-C4-F5 64°; C1-Si2-C6-O7 41°; O7-C8-C9-O10 176°; C15-C16-C17-F18 -67° | 1.63
- 5: C1-Si2-C4-F5 171°; C1-Si2-C6-O7 32°; O7-C8-C9-O10 160°; C15-C16-C17-F18 -65° | 2.15

## C[Si](C)(CF)[C@H]1O[C@H](C=O)CC[C@@H]2CC[C@@H](C(F)(F)F)[C@H]21

- 1: C1-Si2-C4-F5 -173°; C1-Si2-C6-O7 96°; O7-C8-C9-O10 -164°; C15-C16-C17-F18 -57° | 0.00
- 2: C1-Si2-C4-F5 -56°; C1-Si2-C6-O7 -16°; O7-C8-C9-O10 -166°; C15-C16-C17-F18 -57° | 0.70
- 3: C1-Si2-C4-F5 -177°; C1-Si2-C6-O7 -146°; O7-C8-C9-O10 -164°; C15-C16-C17-F18 -175° | 1.07
- 4: C1-Si2-C4-F5 -50°; C1-Si2-C6-O7 -36°; O7-C8-C9-O10 -165°; C15-C16-C17-F18 -54° | 1.15
- 5: C1-Si2-C4-F5 66°; C1-Si2-C6-O7 110°; O7-C8-C9-O10 172°; C15-C16-C17-F18 179° | 1.27

## C[Si](C)(CF)C[P@](CC(F)(F)F)c1cncnn1

- 1: C1-Si2-C4-F5 -57°; C1-Si2-C6-P7 175°; Si2-C6-P7-C8 172°; C6-P7-C8-C9 178°; P7-C8-C9-F10 58° | 0.00
- 2: C1-Si2-C4-F5 -180°; C1-Si2-C6-P7 -54°; Si2-C6-P7-C8 173°; C6-P7-C8-C9 84°; P7-C8-C9-F10 -180° | 0.57
- 3: C1-Si2-C4-F5 59°; C1-Si2-C6-P7 53°; Si2-C6-P7-C8 -89°; C6-P7-C8-C9 174°; P7-C8-C9-F10 56° | 1.12
- 4: C1-Si2-C4-F5 -61°; C1-Si2-C6-P7 176°; Si2-C6-P7-C8 -87°; C6-P7-C8-C9 175°; P7-C8-C9-F10 175° | 1.24
- 5: C1-Si2-C4-F5 59°; C1-Si2-C6-P7 73°; Si2-C6-P7-C8 -168°; C6-P7-C8-C9 -45°; P7-C8-C9-F10 -176° | 1.35

## C[Si](C)(CF)c1ccc2c(c1/C=N\O)SCC2

- 1: C1-Si2-C4-F5 -55°; C1-Si2-C6-C7 -2°; C10-C11-C12-N13 -89°; C12-N13-O14-H29 177° | 0.00
- 2: C1-Si2-C4-F5 -53°; C1-Si2-C6-C7 103°; C10-C11-C12-N13 -85°; C12-N13-O14-H29 177° | 0.61
- 3: C1-Si2-C4-F5 68°; C1-Si2-C6-C7 -75°; C10-C11-C12-N13 117°; C12-N13-O14-H29 -176° | 1.04